Conformers (calculated, gas phase, atoms numbered as in the SMILES, hydrogens last, ±0.004 eV):

**C#CCNS(=O)(=O)c1cccc([N+](=O)[O-])c1**

| conformer | shape | relative energy (eV) |
| --- | --- | --- |
| 1 | C2-C3-N4-S5 86°; C3-N4-S5-O6 -178°; N4-S5-C8-C9 103°; C11-C12-N13-O14 0° | 0.000 |
| 2 | C2-C3-N4-S5 -178°; C3-N4-S5-O6 49°; N4-S5-C8-C9 96°; C11-C12-N13-O14 1° | 0.063 |
| 3 | C2-C3-N4-S5 -75°; C3-N4-S5-O6 -13°; N4-S5-C8-C9 89°; C11-C12-N13-O14 -173° | 0.064 |
| 4 | C2-C3-N4-S5 -178°; C3-N4-S5-O6 -158°; N4-S5-C8-C9 78°; C11-C12-N13-O14 1° | 0.080 |
| 5 | C2-C3-N4-S5 178°; C3-N4-S5-O6 27°; N4-S5-C8-C9 115°; C11-C12-N13-O14 -1° | 0.083 |

**C#Cc1cccc(S(=O)(=O)NCBr)c1**

| conformer | shape | relative energy (eV) |
| --- | --- | --- |
| 1 | C6-C7-S8-O9 166°; C7-S8-N11-C12 -73°; S8-N11-C12-Br13 87° | 0.000 |
| 2 | C6-C7-S8-O9 147°; C7-S8-N11-C12 73°; S8-N11-C12-Br13 -86° | 0.000 |
| 3 | C6-C7-S8-O9 158°; C7-S8-N11-C12 -68°; S8-N11-C12-Br13 -148° | 0.156 |

**C#Cc1cccc(S(=O)(=O)NCC2CC2)c1**

| conformer | shape | relative energy (eV) |
| --- | --- | --- |
| 1 | C6-C7-S8-O9 154°; C7-S8-N11-C12 62°; S8-N11-C12-C13 176°; N11-C12-C13-C14 81° | 0.000 |
| 2 | C6-C7-S8-O9 -168°; C7-S8-N11-C12 90°; S8-N11-C12-C13 84°; N11-C12-C13-C14 81° | 0.041 |
| 3 | C6-C7-S8-O9 139°; C7-S8-N11-C12 84°; S8-N11-C12-C13 180°; N11-C12-C13-C14 -151° | 0.041 |
| 4 | C6-C7-S8-O9 -140°; C7-S8-N11-C12 -90°; S8-N11-C12-C13 -84°; N11-C12-C13-C14 -80° | 0.043 |
| 5 | C6-C7-S8-O9 14°; C7-S8-N11-C12 93°; S8-N11-C12-C13 84°; N11-C12-C13-C14 151° | 0.046 |

**C#Cc1cccc(S(=O)(=O)NCC=O)c1**

| conformer | shape | relative energy (eV) |
| --- | --- | --- |
| 1 | C6-C7-S8-O9 -164°; C7-S8-N11-C12 61°; S8-N11-C12-C13 -102°; N11-C12-C13-O14 -6° | 0.000 |
| 2 | C6-C7-S8-O9 168°; C7-S8-N11-C12 -88°; S8-N11-C12-C13 -149°; N11-C12-C13-O14 5° | 0.038 |
| 3 | C6-C7-S8-O9 -139°; C7-S8-N11-C12 -88°; S8-N11-C12-C13 -150°; N11-C12-C13-O14 5° | 0.044 |

**C#Cc1cccc(S(=O)(=O)NCCO)c1**

| conformer | shape | relative energy (eV) |
| --- | --- | --- |
| 1 | C6-C7-S8-O9 159°; C7-S8-N11-C12 54°; S8-N11-C12-C13 79°; N11-C12-C13-O14 -81°; C12-C13-O14-H25 67°; hydrogen bond O14-H···O10 1.90 Å | 0.000 |
| 2 | C6-C7-S8-O9 -19°; C7-S8-N11-C12 -64°; S8-N11-C12-C13 -174°; N11-C12-C13-O14 -61°; C12-C13-O14-H25 171° | 0.012 |
| 3 | C6-C7-S8-O9 151°; C7-S8-N11-C12 63°; S8-N11-C12-C13 -178°; N11-C12-C13-O14 57°; C12-C13-O14-H25 74° | 0.036 |
| 4 | C6-C7-S8-O9 -36°; C7-S8-N11-C12 89°; S8-N11-C12-C13 87°; N11-C12-C13-O14 59°; C12-C13-O14-H25 -164° | 0.044 |
| 5 | C6-C7-S8-O9 -40°; C7-S8-N11-C12 -159°; S8-N11-C12-C13 -57°; N11-C12-C13-O14 -48°; C12-C13-O14-H25 87°; hydrogen bond O14-H···O10 2.21 Å | 0.045 |

**C#Cc1cccc(S(=O)(=O)NCCl)c1**

| conformer | shape | relative energy (eV) |
| --- | --- | --- |
| 1 | C6-C7-S8-O9 -151°; C7-S8-N11-C12 -74°; S8-N11-C12-Cl13 84° | 0.000 |
| 2 | C6-C7-S8-O9 31°; C7-S8-N11-C12 -71°; S8-N11-C12-Cl13 86° | 0.001 |
| 3 | C6-C7-S8-O9 -157°; C7-S8-N11-C12 -66°; S8-N11-C12-Cl13 -153° | 0.150 |